# Tautomers (calculated, isolated molecules, 298.15 K, ±0.5 kcal/mol)

tautomer A              tautomer B              ΔH (A to B) (kcal/mol)  ΔG (A to B) (kcal/mol)
Fc1cc(-c2ccccc2)[nH]n1  Fc1cc(-c2ccccc2)n[nH]1  3.1                     3.1
COC(=O)CC=CC=CO         COC(=O)CC=CCC=O         -3.9                    -4.3
COC(O)=CC=CCC=O         COC(=O)CC=CCC=O         -19.6                   -19.8
COC(O)=CC=CC=CO         COC(=O)CC=CCC=O         -23.3                   -23.9
CN(CCCl)C(O)=CC1CO1     CN(CCCl)C(=O)CC1CO1     -18.4                   -19.1